**Tautomeric equilibria, calculated (gas phase, 298.15 K, ±1.4 to 3 kJ/mol)**

tautomer A,tautomer B,ΔH (A to B) (kJ/mol),ΔG (A to B) (kJ/mol)
CC(c1cnncn1)C(C#N)NO,CC(=C1C=NN=CN1)C(C#N)NO,56,55
CC(c1cnncn1)C(C#N)NO,CC(=C1C=NNC=N1)C(C#N)NO,25,24
CC(C)c1cccc(-c2ccccc2)n1,CC(C)=C1C=CC=C(c2ccccc2)N1,96,91
CC(=O)Nc1cccc(Br)c1,CC(O)=Nc1cccc(Br)c1,40,42
CC(=O)Nc1cccc(Br)c1,C=C(O)Nc1cccc(Br)c1,100,102
C#Cc1ccc(C(C)C)nc1,C#CC1=CNC(=C(C)C)C=C1,89,85
CC(=O)Nc1ccc2nc(C(N)=O)[nH]c2c1,CC(=O)N=C1C=Cc2[nH]c(C(=N)O)nc2C1,163,164
CC(=O)Nc1ccc2nc(C(N)=O)[nH]c2c1,C=C(O)N=C1C=Cc2nc(=C(N)O)[nH]c2=C1,294,297
CC(=O)Nc1ccc2nc(C(N)=O)[nH]c2c1,C=C(O)N=C1C=Cc2nc(C(=N)O)[nH]c2C1,237,242
CC(=O)Nc1ccc2nc(C(N)=O)[nH]c2c1,CC(=O)NC1=CC=C2N=C(C(=N)O)N=C2C1,200,199
C=C(C)CPCC(C)=O,C=C(C)CPC=C(C)O,34,35
C=C(C)CPCC(C)=O,C=C(C)CPCC(=C)O,56,58
O=CCCC(F)F,OC=CCC(F)F,37,37
O=C(O)C(NC1CCC1)C1CO1,OC(O)=C(NC1CCC1)C1CO1,88,86
CC(=O)NC1CCCC1NC(C)=O,CC(=O)NC1CCCC1N=C(C)O,41,49
CC(=O)NC1CCCC1NC(C)=O,C=C(O)NC1CCCC1NC(=C)O,215,222
CC(=O)NC1CCCC1NC(C)=O,CC(O)=NC1CCCC1N=C(C)O,103,109
CC(=O)NC1CCCC1NC(C)=O,C=C(O)NC1CCCC1NC(C)=O,116,120
NCc1nn[nH]n1,NCc1nnn[nH]1,-4,-3
CC(=O)NC1CCCCC1c1ccccc1,C=C(O)NC1CCCCC1c1ccccc1,115,121
CC(=O)NC1CCCCC1c1ccccc1,CC(O)=NC1CCCCC1c1ccccc1,55,60